Enthalpies of isomers of C7H11NO2, computed (gas phase, 298.15 K, ±0.5 kcal/mol)

isomer: enthalpy above the lowest of these (kcal/mol)
- C=C(C)/C=N/COC(C)=O: 0.0
- C=CC[C@H]1N[C@@H]1C(=O)OC: 19.4
- CC(=O)O[C@H]1C=C1N(C)C: 38.3
- O=[N+]([O-])C/C=C/CC1CC1: 80.0